Conformers of CC(=O)N[C@H]1C(=O)N[C@H]1CN (calculated, isolated molecules, atoms numbered as in the SMILES, hydrogens last, ±0.1 kcal/mol)

conformer: shape | ΔE (kcal/mol)
1: C1-C2-N4-C5 177°; C2-N4-C5-C6 135°; N8-C9-C10-N11 48°; C9-C10-N11-H21 -179°; hydrogen bond N4-H···N11 2.24 Å | 0.00
2: C1-C2-N4-C5 -173°; C2-N4-C5-C6 175°; N8-C9-C10-N11 -177°; C9-C10-N11-H21 -46°; hydrogen bond N11-H···O3 2.16 Å | 0.67
3: C1-C2-N4-C5 -174°; C2-N4-C5-C6 -177°; N8-C9-C10-N11 -63°; C9-C10-N11-H21 169° | 0.79
4: C1-C2-N4-C5 -170°; C2-N4-C5-C6 -179°; N8-C9-C10-N11 -64°; C9-C10-N11-H21 169° | 0.91
5: C1-C2-N4-C5 -174°; C2-N4-C5-C6 -179°; N8-C9-C10-N11 -66°; C9-C10-N11-H21 -58° | 2.29